# Geometry, calculated (gas phase, Å, at the energy minimum)

22
C7H10N2O3
H 0.520 -1.416 3.241
O 0.110 -0.460 -1.968
C 1.321 -1.277 2.509
N -0.640 2.205 0.364
H 1.907 -2.190 2.451
C -0.312 2.224 1.598
C -0.350 0.557 -1.491
H -1.600 0.243 -3.769
H -0.071 1.091 -4.041
O 0.242 1.062 2.058
H -0.765 -2.405 1.079
C 0.273 0.237 0.975
H -0.067 -1.908 -0.489
H -0.405 3.023 2.310
C 0.154 -2.137 0.547
C -0.265 0.935 -0.086
C -1.066 1.177 -3.613
N 0.806 -0.997 1.178
H -1.605 2.006 -4.057
H 0.838 -2.982 0.580
H 1.963 -0.468 2.843
O -0.986 1.482 -2.219
SMILES: COC(=O)c1ncoc1N(C)C